Relaxed molecules, calculated positions (Å). Atoms in the order of the SMILES, hydrogens last

C=CN(CF)C(=O)O

C1: at (0.632, 0.556, -1.948)
C2: at (-0.275, 0.054, -1.112)
N3: at (-0.052, -0.161, 0.262)
C4: at (1.265, -0.049, 0.790)
F5: at (1.631, 1.279, 0.925)
C6: at (-1.075, -0.388, 1.153)
O7: at (-0.932, -0.547, 2.339)
O8: at (-2.274, -0.431, 0.541)
H9: at (0.382, 0.643, -2.993)
H10: at (1.602, 0.902, -1.627)
H11: at (-1.256, -0.237, -1.446)
H12: at (1.968, -0.508, 0.100)
H13: at (1.291, -0.508, 1.771)
H14: at (-2.908, -0.604, 1.245)

Bonds of each atom but hydrogen, with their lengths:
C1: C2 1.332, H9 1.078, H10 1.079
C2: C1 1.332, N3 1.408, H11 1.076
N3: C2 1.408, C4 1.423, C6 1.375
C4: N3 1.423, F5 1.384, H12 1.087, H13 1.083
F5: C4 1.384
C6: N3 1.375, O7 1.205, O8 1.347
O7: C6 1.205
O8: C6 1.347, H14 0.963

Double bonds: C1=C2, C6=O7

CC(C)(C)[C@H](C#N)CN

C1: at (-0.365, -0.929, 1.647)
C2: at (0.369, -0.697, 0.328)
C3: at (0.599, -2.047, -0.350)
C4: at (1.720, -0.035, 0.597)
C5: at (-0.515, 0.172, -0.601)
C6: at (0.139, 0.370, -1.902)
N7: at (0.666, 0.572, -2.911)
C8: at (-0.911, 1.547, -0.053)
N9: at (-1.828, 2.195, -0.984)
H10: at (-1.360, -1.344, 1.477)
H11: at (0.194, -1.640, 2.256)
H12: at (-0.468, -0.011, 2.225)
H13: at (1.138, -1.932, -1.291)
H14: at (-0.350, -2.544, -0.560)
H15: at (1.185, -2.697, 0.300)
H16: at (2.250, 0.170, -0.333)
H17: at (1.609, 0.901, 1.144)
H18: at (2.339, -0.699, 1.199)
H19: at (-1.442, -0.373, -0.798)
H20: at (-1.439, 1.401, 0.887)
H21: at (-0.006, 2.127, 0.154)
H22: at (-2.174, 3.058, -0.590)
H23: at (-1.345, 2.438, -1.842)

Bonds of each atom but hydrogen, with their lengths:
C1: C2 1.527, H10 1.091, H11 1.090, H12 1.090
C2: C1 1.527, C3 1.528, C4 1.528, C5 1.549
C3: C2 1.528, H13 1.091, H14 1.092, H15 1.090
C4: C2 1.528, H16 1.090, H17 1.090, H18 1.089
C5: C2 1.549, C6 1.470, C8 1.532, H19 1.093
C6: C5 1.470, N7 1.156
N7: C6 1.156
C8: C5 1.532, N9 1.459, H20 1.088, H21 1.095
N9: C8 1.459, H22 1.010, H23 1.014

Triple bond: C6#N7

CC(=O)N/C=C/C=N/c1ccc(C#N)cc1

C1: at (0.559, 2.018, 5.780)
C2: at (0.010, 1.963, 4.380)
O3: at (-0.888, 2.677, 3.993)
N4: at (0.592, 1.014, 3.561)
C5: at (0.183, 0.820, 2.257)
C6: at (0.724, -0.083, 1.423)
C7: at (0.234, -0.210, 0.070)
N8: at (0.737, -1.055, -0.747)
C9: at (0.205, -1.112, -2.046)
C10: at (-0.845, -1.984, -2.338)
C11: at (-1.339, -2.071, -3.630)
C12: at (-0.779, -1.294, -4.645)
C13: at (-1.293, -1.380, -5.980)
N14: at (-1.712, -1.444, -7.059)
C15: at (0.280, -0.430, -4.358)
C16: at (0.772, -0.346, -3.066)
H17: at (-0.155, 1.540, 6.450)
H18: at (0.652, 3.058, 6.075)
H19: at (1.521, 1.519, 5.880)
H20: at (1.339, 0.452, 3.926)
H21: at (-0.625, 1.474, 1.959)
H22: at (1.534, -0.733, 1.724)
H23: at (-0.586, 0.452, -0.226)
H24: at (-1.267, -2.586, -1.546)
H25: at (-2.158, -2.739, -3.858)
H26: at (0.709, 0.169, -5.147)
H27: at (1.598, 0.312, -2.835)

Bonds of each atom but hydrogen, with their lengths:
C1: C2 1.505, H17 1.090, H18 1.085, H19 1.088
C2: C1 1.505, O3 1.211, N4 1.382
O3: C2 1.211
N4: C2 1.382, C5 1.380, H20 1.004
C5: N4 1.380, C6 1.343, H21 1.081
C6: C5 1.343, C7 1.445, H22 1.081
C7: C6 1.445, N8 1.278, H23 1.095
N8: C7 1.278, C9 1.405
C9: N8 1.405, C10 1.396, C16 1.396
C10: C9 1.396, C11 1.386, H24 1.081
C11: C10 1.386, C12 1.396, H25 1.081
C12: C11 1.396, C13 1.433, C15 1.397
C13: C12 1.433, N14 1.159
N14: C13 1.159
C15: C12 1.397, C16 1.385, H26 1.080
C16: C9 1.396, C15 1.385, H27 1.081

Double bonds: C2=O3, C5=C6, C7=N8
Triple bond: C13#N14
Aromatic bonds: C9:C10, C9:C16, C10:C11, C11:C12, C12:C15, C15:C16

COC(=O)[C@H]1COC1=O

C1: at (-2.264, 0.241, 1.473)
O2: at (-1.499, 0.238, 0.257)
C3: at (-0.179, 0.287, 0.436)
O4: at (0.367, 0.378, 1.505)
C5: at (0.539, 0.175, -0.881)
C6: at (2.052, 0.344, -0.857)
O7: at (2.228, -1.053, -1.274)
C8: at (0.885, -1.269, -1.279)
O9: at (0.296, -2.268, -1.518)
H10: at (-2.063, 1.145, 2.039)
H11: at (-2.007, -0.627, 2.074)
H12: at (-3.299, 0.200, 1.161)
H13: at (0.002, 0.696, -1.667)
H14: at (2.472, 1.015, -1.599)
H15: at (2.471, 0.500, 0.130)

Bonds of each atom but hydrogen, with their lengths:
C1: O2 1.437, H10 1.085, H11 1.087, H12 1.082
O2: C1 1.437, C3 1.333
C3: O2 1.333, O4 1.204, C5 1.504
O4: C3 1.204
C5: C3 1.504, C6 1.523, C8 1.537, H13 1.085
C6: C5 1.523, O7 1.468, H14 1.085, H15 1.084
O7: C6 1.468, C8 1.360
C8: C5 1.537, O7 1.360, O9 1.184
O9: C8 1.184

Double bonds: C3=O4, C8=O9

CC(C)C[C@H](O)[C@H](O)C1CC1

C1: at (-2.035, 1.686, 0.823)
C2: at (-0.552, 1.598, 0.477)
C3: at (0.134, 2.928, 0.763)
C4: at (0.158, 0.484, 1.246)
C5: at (-0.402, -0.911, 1.058)
O6: at (0.317, -1.768, 1.932)
C7: at (-0.306, -1.439, -0.369)
O8: at (-0.903, -2.738, -0.309)
C9: at (1.097, -1.524, -0.892)
C10: at (1.291, -1.768, -2.366)
C11: at (1.647, -0.438, -1.766)
H12: at (-2.167, 1.817, 1.900)
H13: at (-2.495, 2.539, 0.324)
H14: at (-2.583, 0.793, 0.524)
H15: at (-0.464, 1.401, -0.595)
H16: at (1.194, 2.890, 0.508)
H17: at (-0.324, 3.737, 0.195)
H18: at (0.054, 3.176, 1.823)
H19: at (1.216, 0.468, 0.980)
H20: at (0.106, 0.706, 2.316)
H21: at (-1.462, -0.929, 1.331)
H22: at (-0.004, -2.657, 1.755)
H23: at (-0.900, -0.798, -1.032)
H24: at (-0.612, -3.225, -1.083)
H25: at (1.796, -2.009, -0.222)
H26: at (0.406, -1.803, -2.988)
H27: at (2.093, -2.421, -2.678)
H28: at (1.005, 0.399, -1.998)
H29: at (2.692, -0.191, -1.659)

Bonds of each atom but hydrogen, with their lengths:
C1: C2 1.525, H12 1.093, H13 1.090, H14 1.090
C2: C1 1.525, C3 1.524, C4 1.529, H15 1.093
C3: C2 1.524, H16 1.091, H17 1.089, H18 1.092
C4: C2 1.529, C5 1.515, H19 1.091, H20 1.094
C5: C4 1.515, O6 1.420, C7 1.525, H21 1.095
O6: C5 1.420, H22 0.962
C7: C5 1.525, O8 1.431, C9 1.500, H23 1.097
O8: C7 1.431, H24 0.960
C9: C7 1.500, C10 1.507, C11 1.499, H25 1.083
C10: C9 1.507, C11 1.502, H26 1.082, H27 1.080
C11: C9 1.499, C10 1.502, H28 1.080, H29 1.079

C=C[C@](N)(C#N)CC(C)=O

C1: at (-0.210, 3.050, 0.124)
C2: at (-0.393, 1.932, -0.573)
C3: at (-0.644, 0.558, 0.002)
N4: at (-1.874, 0.043, -0.587)
C5: at (-0.700, 0.638, 1.483)
N6: at (-0.747, 0.729, 2.635)
C7: at (0.523, -0.355, -0.397)
C8: at (0.418, -1.787, 0.090)
C9: at (1.657, -2.623, -0.081)
O10: at (-0.594, -2.230, 0.587)
H11: at (-0.038, 3.988, -0.383)
H12: at (-0.229, 3.058, 1.205)
H13: at (-0.385, 1.940, -1.656)
H14: at (-2.086, -0.860, -0.180)
H15: at (-2.640, 0.672, -0.382)
H16: at (0.570, -0.378, -1.488)
H17: at (1.464, 0.071, -0.045)
H18: at (1.434, -3.662, 0.141)
H19: at (2.047, -2.526, -1.093)
H20: at (2.428, -2.262, 0.601)

Bonds of each atom but hydrogen, with their lengths:
C1: C2 1.330, H11 1.080, H12 1.081
C2: C1 1.330, C3 1.510, H13 1.083
C3: C2 1.510, N4 1.458, C5 1.484, C7 1.534
N4: C3 1.458, H14 1.013, H15 1.012
C5: C3 1.484, N6 1.157
N6: C5 1.157
C7: C3 1.534, C8 1.516, H16 1.092, H17 1.091
C8: C7 1.516, C9 1.504, O10 1.211
C9: C8 1.504, H18 1.086, H19 1.089, H20 1.091
O10: C8 1.211

Double bonds: C1=C2, C8=O10
Triple bond: C5#N6

CC[C@H]1NC(=O)[C@H]1c1cccs1

C1: at (2.144, -2.126, -0.371)
C2: at (1.214, -0.928, -0.501)
C3: at (-0.234, -1.348, -0.592)
N4: at (-0.776, -1.965, 0.625)
C5: at (-1.731, -1.021, 0.860)
O6: at (-2.548, -0.878, 1.730)
C7: at (-1.331, -0.242, -0.413)
C8: at (-0.908, 1.167, -0.199)
C9: at (-0.795, 1.841, 0.986)
C10: at (-0.332, 3.177, 0.820)
C11: at (-0.106, 3.492, -0.489)
S12: at (-0.457, 2.172, -1.523)
H13: at (2.038, -2.803, -1.221)
H14: at (3.184, -1.811, -0.322)
H15: at (1.929, -2.691, 0.537)
H16: at (1.336, -0.257, 0.350)
H17: at (1.463, -0.354, -1.397)
H18: at (-0.404, -1.964, -1.479)
H19: at (-0.572, -2.828, 1.103)
H20: at (-2.108, -0.318, -1.173)
H21: at (-1.059, 1.397, 1.934)
H22: at (-0.184, 3.870, 1.632)
H23: at (0.240, 4.425, -0.900)

Bonds of each atom but hydrogen, with their lengths:
C1: C2 1.522, H13 1.092, H14 1.088, H15 1.091
C2: C1 1.522, C3 1.510, H16 1.091, H17 1.093
C3: C2 1.510, N4 1.468, C7 1.568, H18 1.093
N4: C3 1.468, C5 1.363, H19 1.007
C5: N4 1.363, O6 1.202, C7 1.545
O6: C5 1.202
C7: C3 1.568, C5 1.545, C8 1.487, H20 1.090
C8: C7 1.487, C9 1.368, S12 1.722
C9: C8 1.368, C10 1.424, H21 1.080
C10: C9 1.424, C11 1.365, H22 1.078
C11: C10 1.365, S12 1.713, H23 1.077
S12: C8 1.722, C11 1.713

Double bond: C5=O6
Aromatic bonds: C8:C9, C8:S12, C9:C10, C10:C11, C11:S12

BrCc1cccs1

Br1: at (0.432, 2.581, -1.891)
C2: at (1.022, 0.748, -1.492)
C3: at (0.186, 0.103, -0.459)
C4: at (0.470, -0.030, 0.874)
C5: at (-0.557, -0.700, 1.591)
C6: at (-1.601, -1.059, 0.787)
S7: at (-1.343, -0.586, -0.836)
H8: at (2.048, 0.845, -1.157)
H9: at (0.988, 0.235, -2.447)
H10: at (1.380, 0.344, 1.319)
H11: at (-0.523, -0.906, 2.650)
H12: at (-2.505, -1.575, 1.062)

Bonds of each atom but hydrogen, with their lengths:
Br1: C2 1.967
C2: Br1 1.967, C3 1.477, H8 1.084, H9 1.085
C3: C2 1.477, C4 1.369, S7 1.719
C4: C3 1.369, C5 1.420, H10 1.080
C5: C4 1.420, C6 1.366, H11 1.079
C6: C5 1.366, S7 1.710, H12 1.077
S7: C3 1.719, C6 1.710

Aromatic bonds: C3:C4, C3:S7, C4:C5, C5:C6, C6:S7